Effects of one substituent, calculated (gas phase, 298.15 K, ±0.02 eV)

Bond dissociation enthalpy:

substituent: molecule | product | bond dissociation enthalpy (eV)
vinyl: C=Cc1cccc(CCC#N)c1 | C=Cc1[c]c(CCC#N)ccc1 + [H] | 4.879
methoxy: COc1cccc(CCC#N)c1 | COc1[c]c(CCC#N)ccc1 + [H] | 4.888
methylthio: CSc1cccc(CCC#N)c1 | CSc1[c]c(CCC#N)ccc1 + [H] | 4.904
formyl: N#CCCc1cccc(C=O)c1 | N#CCCc1[c]c(C=O)ccc1 + [H] | 4.929
ethynyl: C#Cc1cccc(CCC#N)c1 | C#Cc1[c]c(CCC#N)ccc1 + [H] | 4.933

cyclopropyl: CN(C)c1ccc2cccc(C3CC3)c2c1 | CN(C)c1c[c]c2cccc(C3CC3)c2c1 + [H] | 4.885
hydroxymethyl: CN(C)c1ccc2cccc(CO)c2c1 | CN(C)c1c[c]c2cccc(CO)c2c1 + [H] | 4.887
bromo: CN(C)c1ccc2cccc(Br)c2c1 | CN(C)c1c[c]c2cccc(Br)c2c1 + [H] | 4.894
acetoxy: CC(=O)Oc1cccc2ccc(N(C)C)cc12 | CC(=O)Oc1cccc2[c]cc(N(C)C)cc12 + [H] | 4.898
nitro: CN(C)c1ccc2cccc([N+](=O)[O-])c2c1 | CN(C)c1c[c]c2cccc([N+](=O)[O-])c2c1 + [H] | 4.903

Esterification with methanol with CO:

substituent: molecule | product | reaction enthalpy (eV)
4-(trifluoromethyl)phenyl: C=CNC(C(=O)O)c1ccc(C(F)(F)F)cc1 | C=CNC(C(=O)OC)c1ccc(C(F)(F)F)cc1 + O | -0.241
vinyl: C=CNC(C=C)C(=O)O | C=CNC(C=C)C(=O)OC + O | -0.228
mercapto: C=CNC(S)C(=O)O | C=CNC(S)C(=O)OC + O | -0.216
cyano: C=CNC(C#N)C(=O)O | C=CNC(C#N)C(=O)OC + O | -0.214
4-nitrophenyl: C=CNC(C(=O)O)c1ccc([N+](=O)[O-])cc1 | C=CNC(C(=O)OC)c1ccc([N+](=O)[O-])cc1 + O | -0.135